**Calculated bond strengths (isolated molecules, 298.15 K, machine-learned potential, ±2 kJ/mol)**

O=C(O)c1ccnc(CO)n1:

bond	radicals formed	bond dissociation enthalpy (kJ/mol)
C-H	O=C(O)c1[c]cnc(CO)n1 + [H] (hydrogen atom)	493
O-H	[O]C(=O)c1ccnc(CO)n1 + [H] (hydrogen atom)	474
C-O	O=[C]c1ccnc(CO)n1 + [OH] (hydroxyl radical)	472
C-H	O=C(O)c1c[c]nc(CO)n1 + [H] (hydrogen atom)	455
O-H	[O]Cc1nccc(C(=O)O)n1 + [H] (hydrogen atom)	453
C-C	O=C(O)c1ccn[c]n1 + [CH2]O	422
C-C	O=[C]O + OCc1n[c]ccn1	417
C-O	[CH2]c1nccc(C(=O)O)n1 + [OH] (hydroxyl radical)	355
C-H	O=C(O)c1ccnc([CH]O)n1 + [H] (hydrogen atom)	331

O=C(O)c1ccnc(F)n1:

bond	radicals formed	bond dissociation enthalpy (kJ/mol)
C-F	O=C(O)c1ccn[c]n1 + [F] (fluorine atom)	541
C-H	O=C(O)c1[c]cnc(F)n1 + [H] (hydrogen atom)	496
O-H	[O]C(=O)c1ccnc(F)n1 + [H] (hydrogen atom)	474
C-O	O=[C]c1ccnc(F)n1 + [OH] (hydroxyl radical)	472
C-H	O=C(O)c1c[c]nc(F)n1 + [H] (hydrogen atom)	457
C-C	O=[C]O + Fc1n[c]ccn1	419

O=C(O)c1ccnc(O)n1:

bond	radicals formed	bond dissociation enthalpy (kJ/mol)
C-O	O=C(O)c1ccn[c]n1 + [OH] (hydroxyl radical)	499
C-H	O=C(O)c1[c]cnc(O)n1 + [H] (hydrogen atom)	496
O-H	[O]C(=O)c1ccnc(O)n1 + [H] (hydrogen atom)	475
C-O	O=[C]c1ccnc(O)n1 + [OH] (hydroxyl radical)	474
C-H	O=C(O)c1c[c]nc(O)n1 + [H] (hydrogen atom)	454
O-H	[O]c1nccc(C(=O)O)n1 + [H] (hydrogen atom)	438
C-C	O=[C]O + Oc1n[c]ccn1	421

O=C(O)c1ccnc(S)n1:

bond	radicals formed	bond dissociation enthalpy (kJ/mol)
C-H	O=C(O)c1[c]cnc(S)n1 + [H] (hydrogen atom)	493
O-H	[O]C(=O)c1ccnc(S)n1 + [H] (hydrogen atom)	473
C-O	O=[C]c1ccnc(S)n1 + [OH] (hydroxyl radical)	473
C-H	O=C(O)c1c[c]nc(S)n1 + [H] (hydrogen atom)	452
C-C	O=[C]O + Sc1n[c]ccn1	419
S-H	O=C(O)c1ccnc([S])n1 + [H] (hydrogen atom)	377
C-S	O=C(O)c1ccn[c]n1 + [SH] (sulfanyl radical)	368